**Calculated isomers (gas phase, 298.15 K)**

**C13H18FNO2S (±0.8 kcal/mol)**

| isomer | ΔH relative to the lowest isomer listed (kcal/mol) |
| --- | --- |
| CC(C)c1cc(S(=O)(=O)NC2CCC2)ccc1F | 0.0 |
| C[C@H]1CSC[C@]2(Oc3cocc3F)CNCC[C@@H]12 | 14.7 |

**C4H9NOS (±0.17 kcal/mol)**

| isomer | ΔH relative to the lowest isomer listed (kcal/mol) |
| --- | --- |
| C/C(N)=C/[S@](C)=O | 0.0 |
| C/C(N)=C\[S@](C)=O | 4.4 |

**C7H13N3O4 (±0.2 kcal/mol)**

| isomer | ΔH relative to the lowest isomer listed (kcal/mol) |
| --- | --- |
| CO[C@](O)(c1nnc[nH]1)[C@H](O)CCO | 0.0 |
| CO[C@](O)(c1nnc[nH]1)[C@@H](O)CCO | 0.0 |

**C9H17NO (±0.2 kcal/mol)**

| isomer | ΔH relative to the lowest isomer listed (kcal/mol) |
| --- | --- |
| C[C@H]1CCCCC[C@@H]1/C=N\O | 0.6 |
| C[C@H]1CCCCC[C@H]1/C=N\O | 1.2 |
| C[C@H]1CCCCC[C@@H]1/C=N/O | 0.0 |
| C[C@H]1CCCCC[C@H]1/C=N/O | 1.3 |